Calculated effects of one substituent (gas phase, 298.15 K, from a machine-learned potential, ±0.02 eV)

Bond dissociation enthalpy

substituent: molecule; product; bond dissociation enthalpy (eV)
tert-butyl: CC(C)(C)c1cccc(C(=O)CCO)c1; CC(C)(C)c1[c]c(C(=O)CCO)ccc1 + [H]; 4.795
acetyl: CC(=O)c1cccc(C(=O)CCO)c1; CC(=O)c1[c]c(C(=O)CCO)ccc1 + [H]; 4.830
H: O=C(CCO)c1ccccc1; O=C(CCO)c1[c]cccc1 + [H]; 4.850
vinyl: C=Cc1cccc(C(=O)CCO)c1; C=Cc1[c]c(C(=O)CCO)ccc1 + [H]; 4.867
hydroxymethyl: O=C(CCO)c1cccc(CO)c1; O=C(CCO)c1[c]c(CO)ccc1 + [H]; 4.885
mercapto: O=C(CCO)c1cccc(S)c1; O=C(CCO)c1[c]c(S)ccc1 + [H]; 4.891
ethynyl: C#Cc1cccc(C(=O)CCO)c1; C#Cc1[c]c(C(=O)CCO)ccc1 + [H]; 4.907
bromo: O=C(CCO)c1cccc(Br)c1; O=C(CCO)c1[c]c(Br)ccc1 + [H]; 4.907
carboxy: O=C(O)c1cccc(C(=O)CCO)c1; O=C(O)c1[c]c(C(=O)CCO)ccc1 + [H]; 4.908
trifluoromethyl: O=C(CCO)c1cccc(C(F)(F)F)c1; O=C(CCO)c1[c]c(C(F)(F)F)ccc1 + [H]; 4.915
aminomethyl: NCc1cccc(C(=O)CCO)c1; NCc1[c]c(C(=O)CCO)ccc1 + [H]; 4.966
methoxy: COc1cccc(C(=O)CCO)c1; COc1[c]c(C(=O)CCO)ccc1 + [H]; 4.975

Deprotonation enthalpy

substituent: molecule; product; deprotonation enthalpy (eV)
trifluoromethoxy: NCC(F)COC(F)(F)F; [NH-]CC(F)COC(F)(F)F; 16.481
difluoromethyl: NCC(F)CC(F)F; [NH-]CC(F)CC(F)F; 16.665
4-methylphenyl: Cc1ccc(CC(F)CN)cc1; Cc1ccc(CC(F)C[NH-])cc1; 16.712
ethynyl: C#CCC(F)CN; C#CCC(F)C[NH-]; 16.725
allyl: C=CCCC(F)CN; C=CCCC(F)C[NH-]; 16.857
H: CC(F)CN; CC(F)C[NH-]; 16.963